**Computed electron affinities of radicals (gas phase, 298.15 K, from a machine-learned potential, ±1.9 kJ/mol)**

| radical | anion | electron affinity (kJ/mol) |
| --- | --- | --- |
| [CH2]S(=O)(=O)c1cc(Cl)nnn1 | [CH2-]S(=O)(=O)c1cc(Cl)nnn1 | 304.5 |
| [NH]c1c[nH]c(NO)c1 | [NH-]c1c[nH]c(NO)c1 | 90.7 |
| NC1=C[N]C(NO)=C1 | Nc1c[n-]c(NO)c1 | 166.8 |
| Nc1c[nH]c([N]O)c1 | Nc1c[nH]c([N-]O)c1 | 71.3 |
| Nc1c[nH]c(N[O])c1 | Nc1c[nH]c(N[O-])c1 | 87.4 |
| [CH2]C(=O)c1cc([Si](C)(C)C)[nH]n1 | [CH2-]C(=O)c1cc([Si](C)(C)C)[nH]n1 | 174.7 |
| CC(=O)C1=N[N]C([Si](C)(C)C)=C1 | CC(=O)c1cc([Si](C)(C)C)[n-]n1 | 350.6 |